Conformers (computed, isolated molecules, atoms numbered as in the SMILES, hydrogens last, machine-learned potential, ±0.4 kJ/mol):

COC(=O)[C@@H]1CO[C@@H](NO)[C@H](CN)C1:

conformer: shape | ΔE (kJ/mol)
1: C1-O2-C3-O4 0°; O2-C3-C5-C6 -65°; O7-C8-N9-O10 -150°; C8-N9-O10-H23 -90°; C8-C11-C12-N13 71°; C3 on C5 equatorial; N9 on C8 equatorial; C12 on C11 equatorial; hydrogen bond O10-H···N13 1.86 Å | 0.00
2: C1-O2-C3-O4 0°; O2-C3-C5-C6 -171°; O7-C8-N9-O10 -150°; C8-N9-O10-H23 -91°; C8-C11-C12-N13 70°; C3 on C5 equatorial; N9 on C8 equatorial; C12 on C11 equatorial; hydrogen bond O10-H···N13 1.87 Å | 0.59
3: C1-O2-C3-O4 -1°; O2-C3-C5-C6 -84°; O7-C8-N9-O10 -58°; C8-N9-O10-H23 47°; C8-C11-C12-N13 -51°; C3 on C5 equatorial; N9 on C8 equatorial; C12 on C11 equatorial; hydrogen bond O10-H···O7 2.17 Å | 2.08
4: C1-O2-C3-O4 0°; O2-C3-C5-C6 -63°; O7-C8-N9-O10 -63°; C8-N9-O10-H23 -126°; C8-C11-C12-N13 80°; C3 on C5 equatorial; N9 on C8 equatorial; C12 on C11 equatorial | 3.82
5: C1-O2-C3-O4 1°; O2-C3-C5-C6 -171°; O7-C8-N9-O10 -59°; C8-N9-O10-H23 47°; C8-C11-C12-N13 -64°; C3 on C5 equatorial; N9 on C8 equatorial; C12 on C11 equatorial; hydrogen bond O10-H···O7 2.17 Å | 5.16

COC(=O)[C@@H]1CO[C@H](NO)[C@@H](CN)C1:

1: C1-O2-C3-O4 2°; O2-C3-C5-C6 131°; O7-C8-N9-O10 78°; C8-N9-O10-H23 -103°; C8-C11-C12-N13 -71°; C3 on C5 axial; N9 on C8 equatorial; C12 on C11 equatorial; hydrogen bond N9-H···N13 2.10 Å | 0.00
2: C1-O2-C3-O4 0°; O2-C3-C5-C6 160°; O7-C8-N9-O10 -58°; C8-N9-O10-H23 48°; C8-C11-C12-N13 -178°; C3 on C5 axial; N9 on C8 equatorial; C12 on C11 equatorial; hydrogen bond O10-H···O7 2.17 Å | 2.52
3: C1-O2-C3-O4 -2°; O2-C3-C5-C6 -48°; O7-C8-N9-O10 -62°; C8-N9-O10-H23 -127°; C8-C11-C12-N13 64°; C3 on C5 axial; N9 on C8 equatorial; C12 on C11 equatorial | 3.85
4: C1-O2-C3-O4 1°; O2-C3-C5-C6 135°; O7-C8-N9-O10 -65°; C8-N9-O10-H23 -127°; C8-C11-C12-N13 52°; C3 on C5 axial; N9 on C8 equatorial; C12 on C11 equatorial | 4.92
5: C1-O2-C3-O4 -2°; O2-C3-C5-C6 -57°; O7-C8-N9-O10 64°; C8-N9-O10-H23 127°; C8-C11-C12-N13 -178°; C3 on C5 axial; N9 on C8 equatorial; C12 on C11 equatorial | 5.14

COC(=O)[C@@H]1CO[C@@]2(C)CSC[C@@H](C=O)[C@@]12F:

1: C1-O2-C3-O4 3°; O2-C3-C5-C6 179°; C12-C13-C14-O15 -15° | 0.00
2: C1-O2-C3-O4 0°; O2-C3-C5-C6 -14°; C12-C13-C14-O15 128° | 2.20
3: C1-O2-C3-O4 0°; O2-C3-C5-C6 174°; C12-C13-C14-O15 131° | 2.58
4: C1-O2-C3-O4 -2°; O2-C3-C5-C6 13°; C12-C13-C14-O15 -101° | 8.29
5: C1-O2-C3-O4 3°; O2-C3-C5-C6 -175°; C12-C13-C14-O15 -137° | 12.46